Computed positions (Å), relaxed positions (Å), forces (eV/Å, ±0.009) and work on the way back, half of force times distance (eV), distorted molecules. Atoms in the order of the SMILES, hydrogens last

F/C=C/c1ccccc1

Positions:
F1 -1.57 -2.69 2.65
C2 -1.22 -2.04 1.52
C3 -0.54 -0.95 1.48
C4 -0.07 -0.13 0.43
C5 0.67 1.03 0.66
C6 1.13 1.82 -0.39
C7 0.85 1.46 -1.70
C8 0.11 0.30 -1.95
C9 -0.34 -0.48 -0.90
H10 -1.58 -2.54 0.64
H11 -0.24 -0.55 2.56
H12 0.90 1.32 1.68
H13 1.70 2.71 -0.18
H14 1.20 2.07 -2.52
H15 -0.11 0.01 -2.97
H16 -0.91 -1.37 -1.12

Relaxed positions:
F1 -1.57 -2.69 2.65
C2 -1.22 -2.04 1.52
C3 -0.51 -0.92 1.58
C4 -0.07 -0.13 0.43
C5 0.67 1.03 0.66
C6 1.13 1.82 -0.39
C7 0.85 1.46 -1.70
C8 0.11 0.30 -1.95
C9 -0.34 -0.48 -0.90
H10 -1.58 -2.54 0.64
H11 -0.24 -0.55 2.56
H12 0.90 1.32 1.68
H13 1.70 2.71 -0.18
H14 1.20 2.07 -2.52
H15 -0.11 0.01 -2.97
H16 -0.91 -1.37 -1.12

Forces:
F1 0.21 0.34 0.00
C2 -1.66 -2.57 -1.09
C3 2.14 3.06 5.04
C4 0.08 0.22 -1.67
C5 -0.04 -0.09 0.23
C6 -0.01 -0.03 -0.03
C7 0.00 0.00 0.02
C8 -0.04 -0.05 -0.03
C9 0.13 0.25 -0.33
H10 -0.15 -0.25 0.06
H11 -0.64 -0.86 -2.22
H12 -0.02 -0.02 0.00
H13 -0.02 -0.02 0.01
H14 0.00 0.01 -0.01
H15 0.00 0.00 -0.02
H16 0.01 0.00 0.02

Work:
F1 0.00
C2 0.00
C3 0.33
C4 0.00
C5 0.00
C6 0.00
C7 0.00
C8 0.00
C9 0.00
H10 0.00
H11 0.00
H12 0.00
H13 0.00
H14 0.00
H15 0.00
H16 0.00

Sum of the work: 0.33 eV. Energy above the relaxed shape: 0.35 eV

CS(=O)(=O)C(=C=O)CCC#N

Positions:
C1 -1.10 1.37 -1.93
S2 0.02 0.27 -1.64
O3 -0.49 -1.00 -1.69
O4 1.34 0.49 -2.23
C5 0.40 0.39 0.12
C6 1.59 1.04 0.41
O7 2.50 1.58 0.60
C8 -0.51 -0.18 1.17
C9 -0.15 -1.71 1.50
C10 1.11 -1.77 1.98
N11 2.19 -1.79 2.48
H12 -0.70 2.43 -1.88
H13 -2.06 1.29 -1.38
H14 -1.38 1.29 -2.99
H15 -1.54 -0.05 0.78
H16 -0.45 0.38 2.07
H17 -0.87 -2.02 2.14
H18 -0.19 -2.16 0.45

Relaxed positions:
C1 -1.11 1.44 -1.97
S2 0.12 0.24 -1.57
O3 -0.50 -1.05 -1.72
O4 1.31 0.58 -2.28
C5 0.42 0.46 0.13
C6 1.57 1.05 0.41
O7 2.56 1.59 0.65
C8 -0.49 -0.16 1.15
C9 -0.17 -1.64 1.42
C10 1.16 -1.77 2.02
N11 2.21 -1.80 2.49
H12 -0.68 2.43 -1.83
H13 -1.97 1.29 -1.33
H14 -1.38 1.27 -3.01
H15 -1.52 -0.09 0.79
H16 -0.44 0.41 2.08
H17 -0.91 -2.07 2.10
H18 -0.20 -2.19 0.48

Forces:
C1 -3.80 5.38 -2.46
S2 8.67 -0.73 4.43
O3 -2.88 -4.34 -1.31
O4 -2.22 0.85 -0.37
C5 1.86 2.08 -0.33
C6 -11.15 -6.26 -2.57
O7 8.89 5.04 1.92
C8 0.11 -0.84 -0.63
C9 -2.26 2.69 -5.57
C10 6.95 -0.43 3.41
N11 -3.07 0.13 -1.57
H12 -0.26 -1.27 0.37
H13 0.95 -0.29 0.04
H14 0.09 -0.27 0.24
H15 0.41 -0.55 0.37
H16 0.04 0.51 0.74
H17 -2.10 -1.59 1.85
H18 -0.23 -0.11 1.45

Work:
C1 0.26
S2 0.60
O3 0.14
O4 0.08
C5 0.09
C6 0.08
O7 0.34
C8 0.00
C9 0.34
C10 0.24
N11 -0.04
H12 0.01
H13 0.04
H14 0.00
H15 0.02
H16 0.01
H17 0.04
H18 0.02

Sum of the work: 2.28 eV. Energy above the relaxed shape: 2.11 eV

C#C/C=C/[C@H](OC=C)[S@](C)=O

Positions:
C1 -1.54 -3.99 1.37
C2 -1.48 -2.98 1.01
C3 -1.20 -1.55 0.51
C4 -0.16 -0.72 1.10
C5 -0.03 0.59 0.45
O6 -0.68 0.96 -0.75
C7 -0.95 2.18 -1.08
C8 -0.43 3.37 -0.41
S9 1.79 0.89 -0.02
C10 1.90 -0.49 -1.19
O11 2.57 0.36 1.31
H12 -1.72 -4.91 1.74
H13 -1.88 -1.29 -0.47
H14 0.42 -0.97 1.89
H15 -0.29 1.21 1.19
H16 -1.69 2.24 -1.95
H17 0.19 3.38 0.42
H18 -0.85 4.30 -0.76
H19 1.23 -0.29 -2.06
H20 1.53 -1.50 -0.64
H21 2.98 -0.50 -1.64

Relaxed positions:
C1 -1.57 -4.00 1.37
C2 -1.37 -2.88 0.97
C3 -1.16 -1.57 0.46
C4 -0.23 -0.74 0.95
C5 0.03 0.62 0.43
O6 -0.76 0.88 -0.70
C7 -1.02 2.19 -1.01
C8 -0.51 3.28 -0.45
S9 1.84 0.82 0.02
C10 1.93 -0.52 -1.16
O11 2.55 0.40 1.25
H12 -1.74 -4.98 1.74
H13 -1.78 -1.24 -0.36
H14 0.42 -1.05 1.77
H15 -0.13 1.37 1.21
H16 -1.74 2.23 -1.82
H17 0.22 3.27 0.34
H18 -0.84 4.24 -0.82
H19 1.22 -0.33 -1.97
H20 1.72 -1.46 -0.66
H21 2.94 -0.52 -1.55

Forces:
C1 -1.41 -16.78 6.00
C2 2.38 21.82 -7.45
C3 0.95 -0.81 0.62
C4 -6.57 -2.71 -6.14
C5 2.70 -0.22 -2.75
O6 -0.61 -4.20 0.27
C7 0.59 5.97 1.46
C8 -3.45 -3.10 -3.85
S9 1.83 -2.12 4.07
C10 0.01 -1.43 -0.71
O11 -1.87 1.50 -3.50
H12 -0.18 -2.12 0.75
H13 2.09 -0.13 2.71
H14 1.56 -0.60 2.08
H15 -0.52 3.54 2.78
H16 1.37 0.00 1.44
H17 1.03 -0.28 1.21
H18 0.28 -0.21 0.04
H19 0.43 -0.13 0.92
H20 1.24 2.24 -1.27
H21 -1.85 -0.22 1.31

Work:
C1 0.11
C2 1.37
C3 0.01
C4 0.72
C5 0.11
O6 0.20
C7 0.06
C8 0.35
S9 0.20
C10 0.01
O11 0.15
H12 0.08
H13 0.25
H14 -0.10
H15 0.27
H16 0.06
H17 -0.02
H18 0.01
H19 0.04
H20 0.18
H21 0.10

Sum of the work: 4.15 eV. Energy above the relaxed shape: 4.22 eV

NCC(=O)OC(=O)CCF

Positions:
N1 1.58 3.47 0.69
C2 1.05 2.22 0.96
C3 0.47 1.34 -0.15
O4 0.37 1.68 -1.25
O5 -0.07 0.24 0.42
C6 -0.04 -0.81 -0.42
O7 0.63 -1.05 -1.34
C8 -1.20 -1.73 0.10
C9 -1.22 -3.04 -0.74
F10 -2.18 -3.93 -0.29
H11 0.85 4.15 0.39
H12 2.24 3.40 -0.12
H13 1.99 1.66 1.44
H14 0.38 2.25 1.86
H15 -1.13 -2.01 1.11
H16 -2.16 -1.23 -0.04
H17 -0.31 -3.62 -0.64
H18 -1.37 -2.94 -1.83

Relaxed positions:
N1 1.60 3.52 0.62
C2 1.12 2.21 1.00
C3 0.48 1.41 -0.11
O4 0.38 1.73 -1.25
O5 -0.04 0.23 0.41
C6 -0.11 -0.88 -0.41
O7 0.64 -1.08 -1.31
C8 -1.20 -1.80 0.06
C9 -1.21 -3.08 -0.74
F10 -2.23 -3.89 -0.25
H11 0.84 4.08 0.26
H12 2.27 3.44 -0.13
H13 1.94 1.61 1.40
H14 0.39 2.30 1.81
H15 -1.05 -2.01 1.12
H16 -2.15 -1.28 -0.03
H17 -0.27 -3.62 -0.64
H18 -1.40 -2.89 -1.79

Forces:
N1 0.22 2.48 -2.31
C2 1.59 -2.84 2.72
C3 0.88 2.48 5.02
O4 -0.33 0.49 -4.10
O5 0.90 0.07 -0.75
C6 -4.64 -2.79 3.01
O7 2.06 0.23 -1.86
C8 0.08 -1.20 -2.74
C9 0.60 -0.08 -0.73
F10 -0.80 0.18 0.41
H11 0.73 -0.72 0.25
H12 -0.79 0.23 1.03
H13 -1.88 0.28 -1.01
H14 0.22 -0.02 -1.05
H15 0.44 0.06 1.14
H16 0.26 0.26 -0.01
H17 0.57 0.37 0.17
H18 -0.09 0.52 0.84

Work:
N1 0.15
C2 0.12
C3 0.19
O4 0.01
O5 0.02
C6 0.28
O7 -0.02
C8 0.10
C9 0.00
F10 0.03
H11 0.01
H12 -0.01
H13 0.06
H14 0.03
H15 0.02
H16 -0.01
H17 0.01
H18 0.03

Sum of the work: 1.02 eV. Energy above the relaxed shape: 1.03 eV

Fc1ccc(-c2cc(-c3cccs3)[nH]n2)cc1

Positions:
F1 5.55 0.38 2.82
C2 4.12 0.48 2.30
C3 3.64 -0.62 1.90
C4 2.37 -0.78 1.27
C5 1.67 0.46 1.18
C6 0.44 0.56 0.44
C7 -0.44 -0.40 -0.19
C8 -1.53 0.14 -0.65
C9 -2.66 -0.36 -1.32
C10 -2.57 -1.42 -2.20
C11 -3.98 -1.66 -2.88
C12 -4.76 -0.89 -2.32
S13 -4.19 0.15 -1.06
N14 -1.58 1.28 -0.11
N15 -0.31 1.82 0.62
C16 2.49 1.75 1.44
C17 3.79 1.73 1.99
H18 4.11 -1.65 2.14
H19 1.77 -1.71 1.07
H20 0.06 -1.37 -0.51
H21 -1.60 -1.81 -2.64
H22 -4.04 -2.34 -3.58
H23 -5.91 -0.89 -2.54
H24 -2.06 2.15 -0.15
H25 1.90 2.57 1.30
H26 4.17 2.51 2.28

Relaxed positions:
F1 5.46 0.38 2.75
C2 4.23 0.42 2.21
C3 3.60 -0.76 1.89
C4 2.33 -0.70 1.33
C5 1.70 0.52 1.09
C6 0.37 0.58 0.49
C7 -0.31 -0.43 -0.22
C8 -1.52 0.13 -0.59
C9 -2.63 -0.40 -1.35
C10 -2.59 -1.34 -2.35
C11 -3.87 -1.62 -2.89
C12 -4.86 -0.90 -2.30
S13 -4.25 0.12 -1.07
N14 -1.49 1.40 -0.10
N15 -0.36 1.69 0.55
C16 2.38 1.70 1.43
C17 3.64 1.66 2.00
H18 4.09 -1.70 2.08
H19 1.81 -1.62 1.09
H20 0.01 -1.44 -0.43
H21 -1.66 -1.78 -2.69
H22 -4.04 -2.33 -3.69
H23 -5.92 -0.91 -2.51
H24 -2.19 2.11 -0.23
H25 1.89 2.65 1.25
H26 4.18 2.56 2.26

Forces:
F1 -3.06 0.13 -0.60
C2 8.12 1.79 2.23
C3 -2.87 -9.54 -1.24
C4 -1.14 2.58 1.13
C5 3.81 1.00 -1.15
C6 -4.32 3.47 1.39
C7 8.21 -4.09 0.33
C8 -2.28 -0.14 -0.20
C9 1.88 -3.28 -1.92
C10 -1.19 -0.09 -2.48
C11 10.10 -1.62 1.52
C12 -9.57 4.90 3.02
S13 -2.69 0.94 -0.03
N14 2.72 8.36 4.10
N15 -1.00 -6.39 -2.92
C16 -0.60 -4.84 0.30
C17 -7.84 -4.70 -3.27
H18 -0.15 2.24 -0.33
H19 1.35 0.69 0.19
H20 -1.36 1.10 0.50
H21 -1.35 0.40 0.87
H22 -0.84 -2.96 -3.19
H23 2.29 0.31 0.59
H24 -1.47 -0.19 -0.95
H25 -0.97 2.58 -0.49
H26 4.20 7.36 2.60

Work:
F1 0.16
C2 0.29
C3 0.73
C4 0.16
C5 0.14
C6 0.22
C7 0.59
C8 -0.02
C9 0.12
C10 0.19
C11 0.52
C12 0.48
S13 0.07
N14 0.64
N15 0.54
C16 0.15
C17 0.74
H18 -0.04
H19 0.06
H20 0.02
H21 0.02
H22 0.16
H23 -0.01
H24 0.14
H25 0.12
H26 0.18

Sum of the work: 6.38 eV. Energy above the relaxed shape: 6.65 eV